Electron affinities of radicals, computed (gas phase, 298.15 K, ±3 kJ/mol):

radical: anion, electron affinity (kJ/mol)
- O=C([CH]B(O)O)OCc1ccc(Cl)cc1: O=C([CH-]B(O)O)OCc1ccc(Cl)cc1, 264.4
- [O]B(O)CC(=O)OCc1ccc(Cl)cc1: O=C(CB([O-])O)OCc1ccc(Cl)cc1, 332.3